Relaxed molecules, calculated positions (Å). Atoms in the order of the SMILES, hydrogens last

O=C(OCO)OCC1CC1

O1: at (1.985, 0.397, -0.668)
C2: at (1.444, -0.032, 0.326)
O3: at (2.073, -0.542, 1.383)
C4: at (3.504, -0.569, 1.224)
O5: at (4.055, 0.693, 1.197)
O6: at (0.139, -0.068, 0.544)
C7: at (-0.660, 0.496, -0.519)
C8: at (-2.084, 0.439, -0.088)
C9: at (-2.841, -0.843, -0.269)
C10: at (-3.136, 0.333, -1.156)
H11: at (3.725, -1.135, 0.319)
H12: at (3.861, -1.078, 2.111)
H13: at (3.827, 1.075, 0.344)
H14: at (-0.323, 1.515, -0.703)
H15: at (-0.499, -0.088, -1.425)
H16: at (-2.326, 1.035, 0.780)
H17: at (-3.570, -1.109, 0.480)
H18: at (-2.304, -1.675, -0.699)
H19: at (-4.059, 0.868, -0.999)
H20: at (-2.806, 0.287, -2.183)

BrCCCC1CCC1

Br1: at (-3.346, -0.768, 1.725)
C2: at (-1.582, -1.387, 2.288)
C3: at (-0.470, -0.600, 1.631)
C4: at (-0.364, -0.807, 0.128)
C5: at (0.748, 0.016, -0.482)
C6: at (0.889, 0.057, -2.020)
C7: at (1.257, 1.552, -1.904)
C8: at (0.597, 1.557, -0.508)
H9: at (-1.580, -1.280, 3.367)
H10: at (-1.549, -2.441, 2.025)
H11: at (0.467, -0.911, 2.106)
H12: at (-0.599, 0.462, 1.854)
H13: at (-1.311, -0.535, -0.345)
H14: at (-0.199, -1.869, -0.081)
H15: at (1.709, -0.251, -0.033)
H16: at (-0.084, -0.073, -2.496)
H17: at (1.607, -0.614, -2.488)
H18: at (2.335, 1.688, -1.829)
H19: at (0.865, 2.234, -2.654)
H20: at (1.071, 2.136, 0.283)
H21: at (-0.457, 1.833, -0.570)